# Conformers of C=C/C=C/C=C\C=C/c1cccs1 (computed, isolated molecules, atoms numbered as in the SMILES, hydrogens last, from a machine-learned potential, ±0.1 kcal/mol)

| conformer | shape | ΔE (kcal/mol) |
| --- | --- | --- |
| 1 | C1-C2-C3-C4 -179°; C3-C4-C5-C6 -180°; C5-C6-C7-C8 -179°; C7-C8-C9-C10 -178° | 0.00 |
| 2 | C1-C2-C3-C4 -180°; C3-C4-C5-C6 -179°; C5-C6-C7-C8 -172°; C7-C8-C9-C10 32° | 0.48 |
| 3 | C1-C2-C3-C4 179°; C3-C4-C5-C6 -33°; C5-C6-C7-C8 166°; C7-C8-C9-C10 -28° | 3.13 |
| 4 | C1-C2-C3-C4 -26°; C3-C4-C5-C6 180°; C5-C6-C7-C8 172°; C7-C8-C9-C10 -33° | 3.58 |
| 5 | C1-C2-C3-C4 -26°; C3-C4-C5-C6 -179°; C5-C6-C7-C8 -172°; C7-C8-C9-C10 33° | 3.61 |